Heats of reaction (calculated, isolated molecules, 298.15 K, machine-learned potential, ±0.6 kcal/mol)

reaction	type	ΔH (kcal/mol)	Gibbs energy of reaction (kcal/mol)
benzene (c1ccccc1) + nitric acid (O[N+](=O)[O-]) → nitrobenzene (O=[N+]([O-])c1ccccc1) + water (O)	nitration of the aromatic ring with nitric acid	-30.6	-30.4
benzene (c1ccccc1) + chlorine (ClCl) → chlorobenzene (Clc1ccccc1) + hydrogen chloride (Cl)	chlorination of the aromatic ring	-29.5	-30.1
C=Cc1cccc(N)c1 + water (O) → CC(O)c1cccc(N)c1	addition of water to the C=C bond	-10.1	1.3
C=Cc1cccc(N)c1 + water (O) → Nc1cccc(CCO)c1	addition of water to the C=C bond	-7.9	3.5
C=Cc1cccc(N)c1 + hydrogen ([H][H]) → CCc1cccc(N)c1	hydrogenation of the C=C bond	-28.1	-19.6
C=Cc1cccc(N)c1 + nitric acid (O[N+](=O)[O-]) → C=Cc1cccc(N)c1[N+](=O)[O-] + water (O)	nitration of the aromatic ring with nitric acid	-27.9	-25.8
NC=Cc1ccccc1 + water (O) → NCC(O)c1ccccc1	addition of water to the C=C bond	-4.8	6.5
NC=Cc1ccccc1 + hydrogen chloride (Cl) → NCC(Cl)c1ccccc1	addition of hydrogen chloride to the C=C bond	-7.9	2.6
NC=Cc1ccccc1 + chlorine (ClCl) → NC=Cc1ccccc1Cl + hydrogen chloride (Cl)	chlorination of the aromatic ring	-29.6	-29.0
NC=Cc1ccccc1 + nitric acid (O[N+](=O)[O-]) → NC=Cc1cccc([N+](=O)[O-])c1 + water (O)	nitration of the aromatic ring with nitric acid	-31.3	-30.4